Computed conformers (isolated molecules, atoms numbered as in the SMILES, hydrogens last, machine-learned potential, ±0.4 kJ/mol)

COC(=O)[C@@H]1C=CC1

conformer,shape,relative energy (kJ/mol)
1,C1-O2-C3-O4 -1°; O2-C3-C5-C6 -83°,0.0
2,C1-O2-C3-O4 -179°; O2-C3-C5-C6 175°,31.0

COC1=C[C@@H](C(C)C)C1

conformer,shape,relative energy (kJ/mol)
1,C1-O2-C3-C4 -1°; C4-C5-C6-C7 171°,0.0
2,C1-O2-C3-C4 -1°; C4-C5-C6-C7 46°,4.8
3,C1-O2-C3-C4 -1°; C4-C5-C6-C7 47°,4.8
4,C1-O2-C3-C4 -180°; C4-C5-C6-C7 -66°,12.8
5,C1-O2-C3-C4 -180°; C4-C5-C6-C7 46°,17.4

COC1=C[C@@H](CC(C)=O)C1

conformer,shape,relative energy (kJ/mol)
1,C1-O2-C3-C4 0°; C4-C5-C6-C7 -70°; C5-C6-C7-C8 175°,0.0
2,C1-O2-C3-C4 0°; C4-C5-C6-C7 171°; C5-C6-C7-C8 -179°,0.4
3,C1-O2-C3-C4 0°; C4-C5-C6-C7 171°; C5-C6-C7-C8 175°,0.6
4,C1-O2-C3-C4 0°; C4-C5-C6-C7 -67°; C5-C6-C7-C8 -80°,4.0
5,C1-O2-C3-C4 -1°; C4-C5-C6-C7 46°; C5-C6-C7-C8 -98°,4.2